**Geometry (computed, isolated molecules, Å, at the energy minimum)**

44
C13H25F3N2O
H -2.77 -1.41 0.04
H -0.11 1.45 -1.15
F 1.68 3.86 0.13
H -4.50 -0.26 -1.33
C 0.18 -0.61 3.03
H 0.08 -0.13 4.01
H -3.35 1.01 -1.71
H 0.76 -0.40 -2.00
H 2.82 -1.29 0.90
H 2.06 0.35 2.64
H -0.20 -1.63 3.14
C -3.44 -0.05 -1.49
C 1.78 -1.23 1.20
F 0.05 3.99 -1.28
H 3.42 0.70 0.94
H -3.00 -1.94 -2.45
N 0.46 -2.39 -1.28
C 1.64 -0.66 2.60
H -1.87 -0.65 -2.86
H 3.20 2.14 -0.03
O -1.35 0.02 -0.37
H 2.22 -1.27 3.30
H -3.15 0.22 0.62
H 3.37 0.57 -0.83
H -3.48 -0.67 -3.57
H -0.52 -2.26 -1.47
C 0.58 3.22 -0.31
C -2.70 -0.34 -0.20
H 2.19 -1.25 -1.42
H -0.38 1.19 1.96
C -0.48 -0.50 0.63
F -0.29 3.21 0.70
C -0.67 0.14 2.00
C 0.99 -0.42 0.15
H 1.47 1.98 -1.76
H -1.72 0.09 2.28
H -0.69 -1.57 0.72
H 1.39 -2.25 1.16
C -2.92 -0.87 -2.66
C 2.94 1.09 0.04
C 1.13 -1.09 -1.23
H 0.83 -2.94 -2.05
C 0.86 1.84 -0.86
N 1.49 0.98 0.13
SMILES: CCCO[C@@H]1CCCC[C@]1(CN)N(C)CC(F)(F)F